Bond strengths, calculated (gas phase, 298.15 K, ±3 kJ/mol)

**CN(C)c1ccc(CO)cc1Cl**

{"bond": "C-N", "radicals_formed": "methyl radical, [CH3] + C[N]c1ccc(CO)cc1Cl", "bond_dissociation_enthalpy_kj_per_mol": 289}
{"bond": "C-N", "radicals_formed": "C[N]C + OCc1cc[c]c(Cl)c1", "bond_dissociation_enthalpy_kj_per_mol": 395}
{"bond": "C-C", "radicals_formed": "CN(C)c1cc[c]cc1Cl + [CH2]O", "bond_dissociation_enthalpy_kj_per_mol": 418}
{"bond": "C-O", "radicals_formed": "[CH2]c1ccc(N(C)C)c(Cl)c1 + hydroxyl radical, [OH]", "bond_dissociation_enthalpy_kj_per_mol": 338}
{"bond": "C-Cl", "radicals_formed": "CN(C)c1[c]cc(CO)cc1 + chlorine atom, [Cl]", "bond_dissociation_enthalpy_kj_per_mol": 390}
{"bond": "C-H", "radicals_formed": "[CH2]N(C)c1ccc(CO)cc1Cl + hydrogen atom, [H]", "bond_dissociation_enthalpy_kj_per_mol": 384}
{"bond": "C-H", "radicals_formed": "CN(C)c1[c]cc(CO)cc1Cl + hydrogen atom, [H]", "bond_dissociation_enthalpy_kj_per_mol": 468}
{"bond": "C-H", "radicals_formed": "CN(C)c1c[c]c(CO)cc1Cl + hydrogen atom, [H]", "bond_dissociation_enthalpy_kj_per_mol": 474}
{"bond": "C-H", "radicals_formed": "CN(C)c1ccc([CH]O)cc1Cl + hydrogen atom, [H]", "bond_dissociation_enthalpy_kj_per_mol": 348}
{"bond": "O-H", "radicals_formed": "CN(C)c1ccc(C[O])cc1Cl + hydrogen atom, [H]", "bond_dissociation_enthalpy_kj_per_mol": 440}
{"bond": "C-H", "radicals_formed": "CN(C)c1ccc(CO)[c]c1Cl + hydrogen atom, [H]", "bond_dissociation_enthalpy_kj_per_mol": 476}

**COC(=O)c1cc(C(F)(F)F)ccc1C(F)(F)F**

{"bond": "C-O", "radicals_formed": "methyl radical, [CH3] + [O]C(=O)c1cc(C(F)(F)F)ccc1C(F)(F)F", "bond_dissociation_enthalpy_kj_per_mol": 373}
{"bond": "C-O", "radicals_formed": "methoxy radical, C[O] + O=[C]c1cc(C(F)(F)F)ccc1C(F)(F)F", "bond_dissociation_enthalpy_kj_per_mol": 416}
{"bond": "C-C", "radicals_formed": "CO[C]=O + FC(F)(F)c1[c]cc(C(F)(F)F)cc1", "bond_dissociation_enthalpy_kj_per_mol": 432}
{"bond": "C-C", "radicals_formed": "COC(=O)c1c[c]ccc1C(F)(F)F + F[C](F)F", "bond_dissociation_enthalpy_kj_per_mol": 457}
{"bond": "C-F", "radicals_formed": "COC(=O)c1cc([C](F)F)ccc1C(F)(F)F + fluorine atom, [F]", "bond_dissociation_enthalpy_kj_per_mol": 493}
{"bond": "C-C", "radicals_formed": "COC(=O)c1[c]ccc(C(F)(F)F)c1 + F[C](F)F", "bond_dissociation_enthalpy_kj_per_mol": 439}
{"bond": "C-F", "radicals_formed": "COC(=O)c1cc(C(F)(F)F)ccc1[C](F)F + fluorine atom, [F]", "bond_dissociation_enthalpy_kj_per_mol": 494}
{"bond": "C-H", "radicals_formed": "[CH2]OC(=O)c1cc(C(F)(F)F)ccc1C(F)(F)F + hydrogen atom, [H]", "bond_dissociation_enthalpy_kj_per_mol": 418}
{"bond": "C-H", "radicals_formed": "COC(=O)c1[c]c(C(F)(F)F)ccc1C(F)(F)F + hydrogen atom, [H]", "bond_dissociation_enthalpy_kj_per_mol": 485}
{"bond": "C-H", "radicals_formed": "COC(=O)c1cc(C(F)(F)F)[c]cc1C(F)(F)F + hydrogen atom, [H]", "bond_dissociation_enthalpy_kj_per_mol": 481}
{"bond": "C-H", "radicals_formed": "COC(=O)c1cc(C(F)(F)F)c[c]c1C(F)(F)F + hydrogen atom, [H]", "bond_dissociation_enthalpy_kj_per_mol": 479}

**COC(=O)c1cc(C2CC2)ccc1C#N**

{"bond": "C-O", "radicals_formed": "methyl radical, [CH3] + N#Cc1ccc(C2CC2)cc1C([O])=O", "bond_dissociation_enthalpy_kj_per_mol": 370}
{"bond": "C-O", "radicals_formed": "methoxy radical, C[O] + N#Cc1ccc(C2CC2)cc1[C]=O", "bond_dissociation_enthalpy_kj_per_mol": 419}
{"bond": "C-C", "radicals_formed": "CO[C]=O + N#Cc1[c]cc(C2CC2)cc1", "bond_dissociation_enthalpy_kj_per_mol": 444}
{"bond": "C-C", "radicals_formed": "COC(=O)c1c[c]ccc1C#N + [CH]1CC1", "bond_dissociation_enthalpy_kj_per_mol": 479}
{"bond": "C-C", "radicals_formed": "COC(=O)c1[c]ccc(C2CC2)c1 + [C]#N", "bond_dissociation_enthalpy_kj_per_mol": 554}
{"bond": "C-H", "radicals_formed": "[CH2]OC(=O)c1cc(C2CC2)ccc1C#N + hydrogen atom, [H]", "bond_dissociation_enthalpy_kj_per_mol": 417}
{"bond": "C-H", "radicals_formed": "COC(=O)c1[c]c(C2CC2)ccc1C#N + hydrogen atom, [H]", "bond_dissociation_enthalpy_kj_per_mol": 480}
{"bond": "C-H", "radicals_formed": "COC(=O)c1cc([C]2CC2)ccc1C#N + hydrogen atom, [H]", "bond_dissociation_enthalpy_kj_per_mol": 407}
{"bond": "C-H", "radicals_formed": "COC(=O)c1cc(C2[CH]C2)ccc1C#N + hydrogen atom, [H]", "bond_dissociation_enthalpy_kj_per_mol": 454}
{"bond": "C-H", "radicals_formed": "COC(=O)c1cc(C2CC2)[c]cc1C#N + hydrogen atom, [H]", "bond_dissociation_enthalpy_kj_per_mol": 473}
{"bond": "C-H", "radicals_formed": "COC(=O)c1cc(C2CC2)c[c]c1C#N + hydrogen atom, [H]", "bond_dissociation_enthalpy_kj_per_mol": 479}

**COC(=O)c1cc(C=O)ccc1-c1ccccc1**

{"bond": "C-O", "radicals_formed": "methyl radical, [CH3] + [O]C(=O)c1cc(C=O)ccc1-c1ccccc1", "bond_dissociation_enthalpy_kj_per_mol": 364}
{"bond": "C-O", "radicals_formed": "methoxy radical, C[O] + O=[C]c1cc(C=O)ccc1-c1ccccc1", "bond_dissociation_enthalpy_kj_per_mol": 412}
{"bond": "C-C", "radicals_formed": "CO[C]=O + O=Cc1c[c]c(-c2ccccc2)cc1", "bond_dissociation_enthalpy_kj_per_mol": 434}
{"bond": "C-C", "radicals_formed": "COC(=O)c1c[c]ccc1-c1ccccc1 + formyl radical, [CH]=O", "bond_dissociation_enthalpy_kj_per_mol": 416}
{"bond": "C-C", "radicals_formed": "COC(=O)c1[c]ccc(C=O)c1 + phenyl radical, [c]1ccccc1", "bond_dissociation_enthalpy_kj_per_mol": 483}
{"bond": "C-H", "radicals_formed": "[CH2]OC(=O)c1cc(C=O)ccc1-c1ccccc1 + hydrogen atom, [H]", "bond_dissociation_enthalpy_kj_per_mol": 418}
{"bond": "C-H", "radicals_formed": "COC(=O)c1[c]c(C=O)ccc1-c1ccccc1 + hydrogen atom, [H]", "bond_dissociation_enthalpy_kj_per_mol": 480}
{"bond": "C-H", "radicals_formed": "COC(=O)c1cc([C]=O)ccc1-c1ccccc1 + hydrogen atom, [H]", "bond_dissociation_enthalpy_kj_per_mol": 382}
{"bond": "C-H", "radicals_formed": "COC(=O)c1cc(C=O)[c]cc1-c1ccccc1 + hydrogen atom, [H]", "bond_dissociation_enthalpy_kj_per_mol": 477}
{"bond": "C-H", "radicals_formed": "COC(=O)c1cc(C=O)c[c]c1-c1ccccc1 + hydrogen atom, [H]", "bond_dissociation_enthalpy_kj_per_mol": 474}
{"bond": "C-H", "radicals_formed": "COC(=O)c1cc(C=O)ccc1-c1[c]cccc1 + hydrogen atom, [H]", "bond_dissociation_enthalpy_kj_per_mol": 473}
{"bond": "C-H", "radicals_formed": "COC(=O)c1cc(C=O)ccc1-c1c[c]ccc1 + hydrogen atom, [H]", "bond_dissociation_enthalpy_kj_per_mol": 472}
{"bond": "C-H", "radicals_formed": "COC(=O)c1cc(C=O)ccc1-c1cc[c]cc1 + hydrogen atom, [H]", "bond_dissociation_enthalpy_kj_per_mol": 473}

**COC(=O)c1cc(S(C)(=O)=O)ccc1Cl**

{"bond": "C-O", "radicals_formed": "methyl radical, [CH3] + CS(=O)(=O)c1ccc(Cl)c(C([O])=O)c1", "bond_dissociation_enthalpy_kj_per_mol": 365}
{"bond": "C-O", "radicals_formed": "methoxy radical, C[O] + CS(=O)(=O)c1ccc(Cl)c([C]=O)c1", "bond_dissociation_enthalpy_kj_per_mol": 413}
{"bond": "C-C", "radicals_formed": "CO[C]=O + CS(=O)(=O)c1c[c]c(Cl)cc1", "bond_dissociation_enthalpy_kj_per_mol": 436}
{"bond": "C-S", "radicals_formed": "COC(=O)c1c[c]ccc1Cl + C[S](=O)=O", "bond_dissociation_enthalpy_kj_per_mol": 346}
{"bond": "C-S", "radicals_formed": "COC(=O)c1cc([S](=O)=O)ccc1Cl + methyl radical, [CH3]", "bond_dissociation_enthalpy_kj_per_mol": 302}
{"bond": "C-Cl", "radicals_formed": "COC(=O)c1[c]ccc(S(C)(=O)=O)c1 + chlorine atom, [Cl]", "bond_dissociation_enthalpy_kj_per_mol": 388}
{"bond": "C-H", "radicals_formed": "[CH2]OC(=O)c1cc(S(C)(=O)=O)ccc1Cl + hydrogen atom, [H]", "bond_dissociation_enthalpy_kj_per_mol": 417}
{"bond": "C-H", "radicals_formed": "COC(=O)c1[c]c(S(C)(=O)=O)ccc1Cl + hydrogen atom, [H]", "bond_dissociation_enthalpy_kj_per_mol": 481}
{"bond": "C-H", "radicals_formed": "[CH2]S(=O)(=O)c1ccc(Cl)c(C(=O)OC)c1 + hydrogen atom, [H]", "bond_dissociation_enthalpy_kj_per_mol": 436}
{"bond": "C-H", "radicals_formed": "COC(=O)c1cc(S(C)(=O)=O)[c]cc1Cl + hydrogen atom, [H]", "bond_dissociation_enthalpy_kj_per_mol": 480}
{"bond": "C-H", "radicals_formed": "COC(=O)c1cc(S(C)(=O)=O)c[c]c1Cl + hydrogen atom, [H]", "bond_dissociation_enthalpy_kj_per_mol": 481}

**COC(=O)c1ccc(Br)cc1C(F)(F)F**

{"bond": "C-O", "radicals_formed": "methyl radical, [CH3] + [O]C(=O)c1ccc(Br)cc1C(F)(F)F", "bond_dissociation_enthalpy_kj_per_mol": 371}
{"bond": "C-O", "radicals_formed": "methoxy radical, C[O] + O=[C]c1ccc(Br)cc1C(F)(F)F", "bond_dissociation_enthalpy_kj_per_mol": 414}
{"bond": "C-C", "radicals_formed": "CO[C]=O + FC(F)(F)c1[c]ccc(Br)c1", "bond_dissociation_enthalpy_kj_per_mol": 434}
{"bond": "C-Br", "radicals_formed": "COC(=O)c1cc[c]cc1C(F)(F)F + bromine atom, [Br]", "bond_dissociation_enthalpy_kj_per_mol": 342}
{"bond": "C-C", "radicals_formed": "COC(=O)c1[c]cc(Br)cc1 + F[C](F)F", "bond_dissociation_enthalpy_kj_per_mol": 438}
{"bond": "C-F", "radicals_formed": "COC(=O)c1ccc(Br)cc1[C](F)F + fluorine atom, [F]", "bond_dissociation_enthalpy_kj_per_mol": 497}
{"bond": "C-H", "radicals_formed": "[CH2]OC(=O)c1ccc(Br)cc1C(F)(F)F + hydrogen atom, [H]", "bond_dissociation_enthalpy_kj_per_mol": 418}
{"bond": "C-H", "radicals_formed": "COC(=O)c1[c]cc(Br)cc1C(F)(F)F + hydrogen atom, [H]", "bond_dissociation_enthalpy_kj_per_mol": 480}
{"bond": "C-H", "radicals_formed": "COC(=O)c1c[c]c(Br)cc1C(F)(F)F + hydrogen atom, [H]", "bond_dissociation_enthalpy_kj_per_mol": 480}
{"bond": "C-H", "radicals_formed": "COC(=O)c1ccc(Br)[c]c1C(F)(F)F + hydrogen atom, [H]", "bond_dissociation_enthalpy_kj_per_mol": 482}

**COC(=O)c1ccc(C#N)c(NC(C)=O)c1**

{"bond": "C-O", "radicals_formed": "methyl radical, [CH3] + CC(=O)Nc1cc(C([O])=O)ccc1C#N", "bond_dissociation_enthalpy_kj_per_mol": 372}
{"bond": "C-O", "radicals_formed": "methoxy radical, C[O] + CC(=O)Nc1cc([C]=O)ccc1C#N", "bond_dissociation_enthalpy_kj_per_mol": 425}
{"bond": "C-C", "radicals_formed": "CO[C]=O + CC(=O)Nc1c[c]ccc1C#N", "bond_dissociation_enthalpy_kj_per_mol": 446}
{"bond": "C-C", "radicals_formed": "COC(=O)c1cc[c]c(NC(C)=O)c1 + [C]#N", "bond_dissociation_enthalpy_kj_per_mol": 564}
{"bond": "C-N", "radicals_formed": "COC(=O)c1c[c]c(C#N)cc1 + CC([NH])=O", "bond_dissociation_enthalpy_kj_per_mol": 474}
{"bond": "C-N", "radicals_formed": "COC(=O)c1ccc(C#N)c([NH])c1 + acetyl radical, C[C]=O", "bond_dissociation_enthalpy_kj_per_mol": 356}
{"bond": "C-C", "radicals_formed": "COC(=O)c1ccc(C#N)c(N[C]=O)c1 + methyl radical, [CH3]", "bond_dissociation_enthalpy_kj_per_mol": 374}
{"bond": "C-H", "radicals_formed": "[CH2]OC(=O)c1ccc(C#N)c(NC(C)=O)c1 + hydrogen atom, [H]", "bond_dissociation_enthalpy_kj_per_mol": 416}
{"bond": "C-H", "radicals_formed": "COC(=O)c1[c]cc(C#N)c(NC(C)=O)c1 + hydrogen atom, [H]", "bond_dissociation_enthalpy_kj_per_mol": 484}
{"bond": "C-H", "radicals_formed": "COC(=O)c1c[c]c(C#N)c(NC(C)=O)c1 + hydrogen atom, [H]", "bond_dissociation_enthalpy_kj_per_mol": 480}
{"bond": "N-H", "radicals_formed": "COC(=O)c1ccc(C#N)c([N]C(C)=O)c1 + hydrogen atom, [H]", "bond_dissociation_enthalpy_kj_per_mol": 420}
{"bond": "C-H", "radicals_formed": "[CH2]C(=O)Nc1cc(C(=O)OC)ccc1C#N + hydrogen atom, [H]", "bond_dissociation_enthalpy_kj_per_mol": 410}
{"bond": "C-H", "radicals_formed": "COC(=O)c1[c]c(NC(C)=O)c(C#N)cc1 + hydrogen atom, [H]", "bond_dissociation_enthalpy_kj_per_mol": 479}

**COC(=O)c1ccc(C(C)C)cc1C(N)=O**

{"bond": "C-O", "radicals_formed": "methyl radical, [CH3] + CC(C)c1ccc(C([O])=O)c(C(N)=O)c1", "bond_dissociation_enthalpy_kj_per_mol": 369}
{"bond": "C-O", "radicals_formed": "methoxy radical, C[O] + CC(C)c1ccc([C]=O)c(C(N)=O)c1", "bond_dissociation_enthalpy_kj_per_mol": 418}
{"bond": "C-C", "radicals_formed": "CO[C]=O + CC(C)c1cc[c]c(C(N)=O)c1", "bond_dissociation_enthalpy_kj_per_mol": 429}
{"bond": "C-C", "radicals_formed": "COC(=O)c1cc[c]cc1C(N)=O + isopropyl radical, C[CH]C", "bond_dissociation_enthalpy_kj_per_mol": 426}
{"bond": "C-C", "radicals_formed": "C[CH]c1ccc(C(=O)OC)c(C(N)=O)c1 + methyl radical, [CH3]", "bond_dissociation_enthalpy_kj_per_mol": 322}
{"bond": "C-C", "radicals_formed": "COC(=O)c1[c]cc(C(C)C)cc1 + N[C]=O", "bond_dissociation_enthalpy_kj_per_mol": 408}
{"bond": "C-N", "radicals_formed": "COC(=O)c1ccc(C(C)C)cc1[C]=O + amino radical, [NH2]", "bond_dissociation_enthalpy_kj_per_mol": 408}
{"bond": "C-H", "radicals_formed": "[CH2]OC(=O)c1ccc(C(C)C)cc1C(N)=O + hydrogen atom, [H]", "bond_dissociation_enthalpy_kj_per_mol": 418}
{"bond": "C-H", "radicals_formed": "COC(=O)c1[c]cc(C(C)C)cc1C(N)=O + hydrogen atom, [H]", "bond_dissociation_enthalpy_kj_per_mol": 472}
{"bond": "C-H", "radicals_formed": "COC(=O)c1c[c]c(C(C)C)cc1C(N)=O + hydrogen atom, [H]", "bond_dissociation_enthalpy_kj_per_mol": 471}
{"bond": "C-H", "radicals_formed": "COC(=O)c1ccc([C](C)C)cc1C(N)=O + hydrogen atom, [H]", "bond_dissociation_enthalpy_kj_per_mol": 364}
{"bond": "C-H", "radicals_formed": "[CH2]C(C)c1ccc(C(=O)OC)c(C(N)=O)c1 + hydrogen atom, [H]", "bond_dissociation_enthalpy_kj_per_mol": 426}
{"bond": "C-H", "radicals_formed": "COC(=O)c1ccc(C(C)C)[c]c1C(N)=O + hydrogen atom, [H]", "bond_dissociation_enthalpy_kj_per_mol": 470}
{"bond": "N-H", "radicals_formed": "COC(=O)c1ccc(C(C)C)cc1C([NH])=O + hydrogen atom, [H]", "bond_dissociation_enthalpy_kj_per_mol": 464}